Conformers, calculated (gas phase, atoms numbered as in the SMILES, hydrogens last, machine-learned potential, ±0.1 kcal/mol)

**C=CSc1cccc(C=O)c1**

conformer	shape	ΔE (kcal/mol)
1	C1-C2-S3-C4 -144°; C2-S3-C4-C5 -150°; C7-C8-C9-O10 1°	0.00
2	C1-C2-S3-C4 -3°; C2-S3-C4-C5 -78°; C7-C8-C9-O10 -179°	0.21
3	C1-C2-S3-C4 152°; C2-S3-C4-C5 -93°; C7-C8-C9-O10 179°	1.62

**C=CSc1nnc(OC)n1[C@H](OC(=O)c1ncon1)O[C@H](C)NN**

conformer	shape	ΔE (kcal/mol)
1	C1-C2-S3-C4 178°; C2-S3-C4-N5 1°; N6-C7-O8-C9 -2°; C7-N10-C11-O12 -124°; N10-C11-O12-C13 129°; hydrogen bond N23-H···O14 2.24 Å	0.00
2	C1-C2-S3-C4 -165°; C2-S3-C4-N5 12°; N6-C7-O8-C9 0°; C7-N10-C11-O12 -108°; N10-C11-O12-C13 160°; hydrogen bond N24-H···O14 2.15 Å	0.13
3	C1-C2-S3-C4 8°; C2-S3-C4-N5 -91°; N6-C7-O8-C9 -1°; C7-N10-C11-O12 -111°; N10-C11-O12-C13 165°	0.69
4	C1-C2-S3-C4 -157°; C2-S3-C4-N5 9°; N6-C7-O8-C9 0°; C7-N10-C11-O12 -98°; N10-C11-O12-C13 158°	1.06
5	C1-C2-S3-C4 -156°; C2-S3-C4-N5 14°; N6-C7-O8-C9 2°; C7-N10-C11-O12 -98°; N10-C11-O12-C13 165°	2.14